## Computed geometry (gas phase, Å, at the energy minimum)

36
C10H15N8OPS
H 2.881 -1.186 3.808
H 1.259 -4.185 1.717
H -3.045 3.088 -1.506
C -3.196 -0.370 -0.221
H 0.055 -3.070 1.496
H 0.735 1.707 0.534
N 0.336 -0.780 -1.102
C 1.917 -2.328 1.301
N 2.915 -3.153 -0.735
C 0.470 2.607 -0.017
N -4.203 1.607 -0.768
C 1.866 -0.863 3.589
O -1.057 -1.990 0.204
N -4.296 0.367 -0.293
H -1.407 3.676 -3.133
C -1.919 0.057 -0.611
C 1.329 -1.747 -1.188
C -3.016 2.073 -1.139
N 1.832 -2.150 -2.333
H 0.118 4.322 -2.538
N 0.979 -3.227 1.878
H 1.379 3.184 -0.186
P -0.236 2.146 -1.646
H 1.149 -1.593 3.950
H 2.921 -2.623 1.597
C -1.804 1.365 -1.084
H -0.232 3.199 0.569
H -1.308 4.364 -1.490
S 1.648 -0.609 1.821
C -0.783 3.782 -2.247
H -3.324 -1.369 0.166
N 1.991 -2.340 -0.176
C -0.851 -0.991 -0.458
N 2.815 -3.022 -2.012
H 1.688 0.101 4.059
H 0.393 -0.051 -1.807
SMILES: CS[C@@H](N)n1nnnc1NC(=O)c1cnncc1P(C)C